## Reaction energies (calculated, gas phase, 298.15 K, from a machine-learned potential, ±4 kJ/mol)

reaction: type | ΔH (kJ/mol) | Gibbs energy of reaction (kJ/mol)
- COCC1=CCCC1c1ccc(C#N)cc1 + nitric acid (O[N+](=O)[O-]) ⇌ COCC1=CCCC1c1ccc(C#N)c([N+](=O)[O-])c1 + water (O): nitration of the aromatic ring with nitric acid | -103.2 | -96.3
- COCC1=CCCC1c1ccc(C#N)cc1 + water (O) ⇌ COCC1=CCCC1c1ccc(C(N)=O)cc1: addition of water to the C≡N bond | -71.7 | -23.6
- COCC1=CCCC1c1ccc(C#N)cc1 + chlorine (ClCl) ⇌ N#Cc1ccc(C2CCC=C2COCCl)cc1 + hydrogen chloride (Cl): chlorination of a saturated carbon | -136.2 | -131.4
- COCC1=CCCC1c1ccc(C#N)cc1 + hydrogen bromide (Br) ⇌ COCC1C(Br)CCC1c1ccc(C#N)cc1: addition of hydrogen bromide to the C=C bond | -67.6 | -19.2
- COCC1=CCCC1c1ccc(C#N)cc1 + chlorine (ClCl) ⇌ COCC1=CC(Cl)CC1c1ccc(C#N)cc1 + hydrogen chloride (Cl): chlorination of a saturated carbon | -132.0 | -129.6
- COCC1=CCCC1c1ccc(C#N)cc1 + methane (C) ⇌ hydrogen cyanide (C#N) + COCC1=CCCC1c1ccc(C)cc1: exchange of groups with methane | 41.1 | 36.2
- COCC1=CCCC1c1ccc(C#N)cc1 + methane (C) ⇌ CC1=CCCC1c1ccc(C#N)cc1 + dimethyl ether (COC): exchange of groups with methane | 17.7 | 9.5
- COCC1=CCCC1c1ccc(C#N)cc1 + bromine (BrBr) ⇌ COCC1(Br)C(Br)CCC1c1ccc(C#N)cc1: addition of bromine to the C=C bond | -117.3 | -65.3